Calculated conformers (isolated molecules, atoms numbered as in the SMILES, hydrogens last, ±0.1 kcal/mol):

CO[SiH2]C[SiH3]

conformer	shape	ΔE (kcal/mol)
1	C1-O2-Si3-C4 176°; O2-Si3-C4-Si5 49°	0.00
2	C1-O2-Si3-C4 -180°; O2-Si3-C4-Si5 180°	0.14
3	C1-O2-Si3-C4 64°; O2-Si3-C4-Si5 47°	0.31
4	C1-O2-Si3-C4 66°; O2-Si3-C4-Si5 180°	0.48

N[C@H](C=O)/C=C/F

conformer	shape	ΔE (kcal/mol)
1	H8-N1-C2-C3 -154°; N1-C2-C3-O4 13°; N1-C2-C5-C6 -127°	0.00
2	H8-N1-C2-C3 24°; N1-C2-C3-O4 -13°; N1-C2-C5-C6 -120°	0.02
3	H8-N1-C2-C3 -146°; N1-C2-C3-O4 12°; N1-C2-C5-C6 7°	0.05
4	H8-N1-C2-C3 -55°; N1-C2-C3-O4 -8°; N1-C2-C5-C6 106°	0.84
5	H8-N1-C2-C3 72°; N1-C2-C3-O4 -130°; N1-C2-C5-C6 -111°	1.39